**Reaction enthalpies from bond strengths (calculated, gas phase, 298.15 K, bond dissociation enthalpies in kJ/mol, ±1.9 kJ/mol)**

NC1COC(F)C1 + C -> CF + NC1CCOC1; broken F-C in NC1COC(F)C1 490.9, C-H in C 438.0; formed F-C in CF 461.5, C-H in NC1CCOC1 389.9; ΔH 928.9 - 851.4 = 77.5 kJ/mol

NC1COC(N)C1 + C -> CN + NC1CCOC1; broken N-C in NC1COC(N)C1 369.5, C-H in C 438.0; formed N-C in CN 352.4, C-H in NC1CCOC1 389.9; ΔH 807.5 - 742.3 = 65.2 kJ/mol

NCC1CC(C2CC2)CO1 + ClCl -> NCCl + ClC1CC(C2CC2)CO1; broken C-C in NCC1CC(C2CC2)CO1 333.5, Cl-Cl in ClCl 242.0; formed C-Cl in NCCl 342.8, C-Cl in ClC1CC(C2CC2)CO1 350.9; ΔH 575.5 - 693.7 = -118.2 kJ/mol